**Conformers of N#CC[C@@](O)(C#N)C1CCC1 (computed, gas phase, atoms numbered as in the SMILES, hydrogens last, ±0.4 kJ/mol)**

| conformer | shape | energy above the lowest (kJ/mol) |
| --- | --- | --- |
| 1 | C2-C3-C4-O5 68°; C3-C4-O5-H14 -169°; C3-C4-C8-C9 -65° | 0.0 |
| 2 | C2-C3-C4-O5 -55°; C3-C4-O5-H14 62°; C3-C4-C8-C9 -65° | 0.3 |
| 3 | C2-C3-C4-O5 62°; C3-C4-O5-H14 65°; C3-C4-C8-C9 -62° | 3.8 |
| 4 | C2-C3-C4-O5 -60°; C3-C4-O5-H14 180°; C3-C4-C8-C9 -175° | 6.2 |
| 5 | C2-C3-C4-O5 59°; C3-C4-O5-H14 67°; C3-C4-C8-C9 -178° | 7.1 |